# Electron affinities of radicals (calculated, isolated molecules, 298.15 K, from a machine-learned potential, ±2 kJ/mol)

| radical | anion | electron affinity (kJ/mol) |
| --- | --- | --- |
| [NH]NC(=O)NCF | [NH-]NC(=O)NCF | 122.0 |
| [NH]NC(=O)NOc1ccccc1 | [NH-]NC(=O)NOc1ccccc1 | 131.4 |
| [NH]CNC(N)=O | [NH-]CNC(N)=O | 161.4 |
| [NH]c1ccc(NC(=O)NOc2ccccc2)cc1 | [NH-]c1ccc(NC(=O)NOc2ccccc2)cc1 | 162.2 |
| N[N]C(=O)NCF | N[N-]C(=O)NCF | 170.4 |
| NCNC(=O)N[CH]C(=O)O | NCNC(=O)N[CH-]C(=O)O | 186.7 |
| N[N]C(=O)NOc1ccccc1 | N[N-]C(=O)NOc1ccccc1 | 193.3 |
| [NH]c1ccc(NC(=O)NCc2ccccc2)cc1 | [NH-]c1ccc(NC(=O)NCc2ccccc2)cc1 | 193.9 |
| [NH]c1ccc(NC(=O)N[N+](=O)[O-])cc1 | [NH-]c1ccc(NC(=O)N[N+](=O)[O-])cc1 | 197.7 |
| Nc1ccc([N]C(=O)NCc2ccccc2)cc1 | Nc1ccc([N-]C(=O)NCc2ccccc2)cc1 | 220.8 |
| Nc1ccc(NC(=O)[N]Oc2ccccc2)cc1 | Nc1ccc(NC(=O)[N-]Oc2ccccc2)cc1 | 245.4 |
| NNC(=O)[N]Oc1ccccc1 | NNC(=O)[N-]Oc1ccccc1 | 246.0 |
| NC[N]C(N)=O | NC[N-]C(N)=O | 250.5 |
| Nc1ccc([N]C(=O)NOc2ccccc2)cc1 | Nc1ccc([N-]C(=O)NOc2ccccc2)cc1 | 255.7 |
| [NH]C(=O)NCN | [NH-]C(=O)NCN | 263.8 |
| Nc1ccc(NC(=O)[N]Cc2ccccc2)cc1 | Nc1ccc(NC(=O)[N-]Cc2ccccc2)cc1 | 265.9 |
| NCNC(=O)[N]CF | NCNC(=O)[N-]CF | 280.2 |
| NC[N]C(=O)NCF | NC[N-]C(=O)NCF | 283.5 |
| NNC(=O)[N]CF | NNC(=O)[N-]CF | 286.1 |
| Nc1ccc([N]C(=O)N[N+](=O)[O-])cc1 | Nc1ccc([N-]C(=O)N[N+](=O)[O-])cc1 | 288.5 |
| NC[N]C(=O)NCCl | NC[N-]C(=O)NCCl | 291.3 |
| NC[N]C(=O)NCC(=O)O | NC[N-]C(=O)NCC(=O)O | 323.0 |
| O=C([N]OC(F)(F)F)NBr | O=C([N-]OC(F)(F)F)NBr | 327.1 |
| NCNC(=O)[N]CC(=O)O | NCNC(=O)[N-]CC(=O)O | 335.7 |
| NC[N]C(=O)N[N+](=O)[O-] | NC[N-]C(=O)N[N+](=O)[O-] | 346.7 |
| O=C([N]Br)NOC(F)(F)F | O=C([N-]Br)NOC(F)(F)F | 347.5 |
| O=C([N]B(O)O)NC(F)(F)F | O=C([N-]B(O)O)NC(F)(F)F | 380.9 |
| NCNC(=O)NCC([O])=O | NCNC(=O)NCC(=O)[O-] | 389.4 |
| O=C([N]C(F)(F)F)NB(O)O | O=C([N-]C(F)(F)F)NB(O)O | 417.1 |
| [O]B(O)NC(=O)NC(F)(F)F | O=C(NB([O-])O)NC(F)(F)F | 435.6 |